Geometry, computed (isolated molecules, Å, at the energy minimum)

21
C9H9NO2
C -1.657 1.368 -1.394
C 0.642 0.526 2.957
H 0.661 0.934 3.963
C 0.144 -0.119 0.120
C -1.445 1.687 -0.064
C -0.067 -0.448 -1.223
N 1.468 -2.273 -1.209
C 0.634 -1.561 -1.864
H -1.966 2.507 0.409
O -0.960 2.245 2.617
H 0.847 -0.709 0.690
H 2.606 -3.726 -1.435
C -0.970 0.303 -1.973
H 1.638 0.580 2.519
H 0.354 -0.524 2.991
O 2.006 -3.268 -2.027
H -1.136 0.052 -3.012
C -0.341 1.319 2.134
H 0.436 -1.776 -2.911
H -2.354 1.943 -1.987
C -0.541 0.941 0.700
SMILES: CC(=O)c1cccc(/C=N/O)c1

34
C14H13FN4O2
H -0.168 -2.042 -2.681
C 2.038 -1.030 -0.298
H 2.943 -5.358 -3.064
H 3.802 -3.431 -1.931
F -2.596 5.606 5.833
C 3.084 -1.881 -0.636
H -0.458 2.343 2.749
H 2.390 -5.337 -4.754
H 2.129 -0.339 0.521
N -3.448 3.575 2.310
C 2.706 -4.724 -3.917
C -0.447 0.591 0.282
C -1.430 2.569 2.358
C -2.031 4.140 4.149
N -1.671 1.213 0.261
N -0.260 -0.265 -0.780
H -4.150 2.696 0.553
H -1.065 3.960 4.591
O 0.372 0.793 1.157
N -2.286 3.439 2.964
C -3.337 2.774 1.256
C 0.850 -1.083 -1.035
C 1.791 -2.828 -2.425
C 2.975 -2.781 -1.689
H 3.611 -4.177 -4.183
C -2.911 4.969 4.696
C 1.594 -3.767 -3.572
C 0.739 -1.980 -2.093
H -2.312 1.030 -0.488
O 0.558 -3.757 -4.207
C -2.090 2.118 1.237
H 3.998 -1.835 -0.062
H -1.029 -0.395 -1.414
H -3.891 5.194 4.311
SMILES: CC(=O)c1cccc(NC(=O)Nc2cnn(/C=C/F)c2)c1

34
C14H13FN4O2
H -2.343 5.588 -0.751
C -1.621 3.593 -0.770
C -0.820 1.258 -0.906
C -1.604 2.267 -1.459
C -0.759 -0.002 -1.496
C 2.575 -1.590 4.071
H 3.442 -1.003 4.324
H -3.508 4.407 -1.391
F 0.668 -2.748 4.779
O -0.977 3.774 0.244
N 1.121 -2.944 -0.406
C 1.478 -2.486 2.013
C -2.275 0.757 -3.202
O -0.225 -2.792 -2.218
C -2.458 4.699 -1.362
C 1.763 -2.016 5.031
C -2.338 2.015 -2.617
C 1.826 -2.403 0.682
H -2.148 4.910 -2.385
H 0.533 -0.641 -0.040
H 0.646 -2.961 2.498
H 1.919 -1.810 6.076
H 3.615 -1.359 -0.187
C -1.495 -0.257 -2.657
N 2.436 -1.815 2.700
H -2.953 2.785 -3.060
H -1.450 -1.231 -3.113
N 0.056 -0.954 -0.869
H -0.260 1.480 -0.007
H 1.318 -3.878 -0.721
H -2.842 0.552 -4.099
C 0.272 -2.254 -1.248
C 3.022 -1.649 0.664
N 3.387 -1.294 1.884
SMILES: CC(=O)c1cccc(NC(=O)Nc2cnn(/C=C\F)c2)c1

36
C15H19NO
C 1.337 1.408 2.180
H -2.946 -3.270 0.009
C -0.282 -0.461 -0.055
H -4.777 -2.164 -1.253
C 2.904 1.414 0.346
N 0.650 0.562 -0.076
H 0.620 2.183 1.910
H 3.173 1.314 3.335
C -0.949 0.299 -2.335
C -4.263 -2.637 -2.088
H -4.142 -3.694 -1.850
H 0.909 0.878 -0.994
H 2.069 -0.361 1.157
C -1.111 -0.655 -1.185
H 1.789 3.352 0.438
C -2.207 -2.484 -0.010
H 3.384 3.427 -0.434
H 3.550 0.924 -0.368
C 2.644 2.023 2.696
H 2.470 2.927 3.281
H 4.532 2.413 1.539
C 2.765 2.914 0.285
C -0.433 -1.276 1.071
C 1.725 0.647 0.896
H -0.012 0.117 -2.867
H 0.856 0.770 2.919
C -2.057 -1.687 -1.153
H 0.191 -1.122 1.938
H -1.746 0.205 -3.060
H -4.852 -2.554 -2.996
H -0.925 1.324 -1.960
O -2.534 -1.817 -3.479
C -2.909 -2.012 -2.339
C -1.392 -2.279 1.089
H -1.499 -2.901 1.967
C 3.466 2.271 1.448
SMILES: CC(=O)c1cccc(N[C@@H]2CC[C@@H]3C[C@@H]32)c1C